Conformers (calculated, gas phase, atoms numbered as in the SMILES, hydrogens last, ±0.4 kJ/mol)

C[S@](=O)C[P@@H]c1ccc(N)cc1:

conformer	shape	energy above the lowest (kJ/mol)
1	C1-S2-C4-P5 90°; S2-C4-P5-C6 -60°; C4-P5-C6-C7 -90°; C8-C9-N10-H21 -26°	0.00
2	C1-S2-C4-P5 69°; S2-C4-P5-C6 100°; C4-P5-C6-C7 101°; C8-C9-N10-H21 157°	3.75
3	C1-S2-C4-P5 -83°; S2-C4-P5-C6 -69°; C4-P5-C6-C7 81°; C8-C9-N10-H21 -157°	5.16
4	C1-S2-C4-P5 178°; S2-C4-P5-C6 -101°; C4-P5-C6-C7 57°; C8-C9-N10-H21 -25°	5.60
5	C1-S2-C4-P5 175°; S2-C4-P5-C6 -169°; C4-P5-C6-C7 70°; C8-C9-N10-H21 158°	7.76

CN(C)[C@H]1CN[C@]2(CN)S[C@H]3OC[C@@H]3[C@H]2C1:

conformer	shape	energy above the lowest (kJ/mol)
1	C1-N2-C4-C5 -180°; N6-C7-C8-N9 -61°; C7-C8-N9-H29 48°; N2 on C4 equatorial; C8 on C7 axial; S10 on C7 equatorial; C14 on C15 equatorial	0.00
2	C1-N2-C4-C5 157°; N6-C7-C8-N9 -60°; C7-C8-N9-H29 -70°; N2 on C4 equatorial; C8 on C7 axial; S10 on C7 equatorial; C14 on C15 equatorial	0.74
3	C1-N2-C4-C5 68°; N6-C7-C8-N9 -59°; C7-C8-N9-H29 46°; N2 on C4 equatorial; C8 on C7 axial; S10 on C7 equatorial; C14 on C15 equatorial	2.89
4	C1-N2-C4-C5 157°; N6-C7-C8-N9 -60°; C7-C8-N9-H29 -77°; N2 on C4 equatorial; C8 on C7 axial; S10 on C7 equatorial; C14 on C15 equatorial	4.55
5	C1-N2-C4-C5 58°; N6-C7-C8-N9 -62°; C7-C8-N9-H29 61°; N2 on C4 equatorial; C8 on C7 axial; S10 on C7 equatorial; C14 on C15 equatorial	8.59

CN(C)[C@H]1CN[C@]2(CN)S[C@@H]3OC[C@H]3[C@H]2C1:

conformer	shape	energy above the lowest (kJ/mol)
1	C1-N2-C4-C5 179°; N6-C7-C8-N9 -57°; C7-C8-N9-H29 170°; N2 on C4 equatorial; C8 on C7 axial; S10 on C7 equatorial; C14 on C15 equatorial	0.00
2	C1-N2-C4-C5 -78°; N6-C7-C8-N9 -59°; C7-C8-N9-H29 51°; N2 on C4 equatorial; C8 on C7 axial; S10 on C7 equatorial; C14 on C15 equatorial	0.08
3	C1-N2-C4-C5 -58°; N6-C7-C8-N9 -56°; C7-C8-N9-H29 -71°; N2 on C4 equatorial; C8 on C7 axial; S10 on C7 equatorial; C14 on C15 equatorial	3.37
4	C1-N2-C4-C5 155°; N6-C7-C8-N9 -59°; C7-C8-N9-H29 67°; N2 on C4 equatorial; C8 on C7 axial; S10 on C7 equatorial; C14 on C15 equatorial	7.26
5	C1-N2-C4-C5 178°; N6-C7-C8-N9 -56°; C7-C8-N9-H29 -55°; N2 on C4 equatorial; C8 on C7 axial; S10 on C7 equatorial; C14 on C15 equatorial	13.11

CN(C)[C@H]1CN[C@]2(CN)S[C@@H]3OC[C@H]3[C@@H]2C1:

conformer	shape	energy above the lowest (kJ/mol)
1	C1-N2-C4-C5 60°; N6-C7-C8-N9 -177°; C7-C8-N9-H29 71°; N2 on C4 equatorial; C8 on C7 axial; S10 on C7 equatorial; C14 on C15 axial	0.00
2	C1-N2-C4-C5 -72°; N6-C7-C8-N9 -176°; C7-C8-N9-H29 -171°; N2 on C4 equatorial; C8 on C7 axial; S10 on C7 equatorial; C14 on C15 axial	1.99
3	C1-N2-C4-C5 59°; N6-C7-C8-N9 -56°; C7-C8-N9-H29 -78°; N2 on C4 equatorial; C8 on C7 axial; S10 on C7 equatorial; C14 on C15 axial	3.05
4	C1-N2-C4-C5 180°; N6-C7-C8-N9 180°; C7-C8-N9-H29 68°; N2 on C4 equatorial; C8 on C7 axial; S10 on C7 equatorial; C14 on C15 axial	4.55
5	C1-N2-C4-C5 70°; N6-C7-C8-N9 -53°; C7-C8-N9-H29 -66°	5.26

C#C[C@H](O)[C@H](C)C1(CNc2cc(Cl)cc(NN)c2)CNC1:

conformer	shape	energy above the lowest (kJ/mol)
1	C2-C3-O4-H24 -37°; C2-C3-C5-C6 -64°; C3-C5-C7-C8 56°; C5-C7-C8-N9 179°; C7-C8-N9-C10 -163°; hydrogen bond N9-H···N20 2.06 Å	0.00
2	C2-C3-O4-H24 -60°; C2-C3-C5-C6 178°; C3-C5-C7-C8 60°; C5-C7-C8-N9 -69°; C7-C8-N9-C10 -168°	0.84
3	C2-C3-O4-H24 -58°; C2-C3-C5-C6 179°; C3-C5-C7-C8 58°; C5-C7-C8-N9 -72°; C7-C8-N9-C10 -166°	4.32
4	C2-C3-O4-H24 42°; C2-C3-C5-C6 -60°; C3-C5-C7-C8 47°; C5-C7-C8-N9 60°; C7-C8-N9-C10 177°	6.30
5	C2-C3-O4-H24 41°; C2-C3-C5-C6 -45°; C3-C5-C7-C8 -150°; C5-C7-C8-N9 -169°; C7-C8-N9-C10 -172°; hydrogen bond N9-H···N20 2.06 Å	9.68

CC(=O)N[C@H]1CCCc2nnnc(C(=O)O)c2C1:

conformer	shape	energy above the lowest (kJ/mol)
1	C1-C2-N4-C5 173°; C2-N4-C5-C6 79°; N12-C13-C14-O15 -179°; C13-C14-O16-H30 0°; hydrogen bond O16-H···N12 1.91 Å	0.00
2	C1-C2-N4-C5 172°; C2-N4-C5-C6 79°; N12-C13-C14-O15 -178°; C13-C14-O16-H30 -1°; hydrogen bond O16-H···N12 1.91 Å	0.17
3	C1-C2-N4-C5 -168°; C2-N4-C5-C6 -64°; N12-C13-C14-O15 -178°; C13-C14-O16-H30 0°; hydrogen bond O16-H···N12 1.92 Å	3.38
4	C1-C2-N4-C5 -175°; C2-N4-C5-C6 -75°; N12-C13-C14-O15 -172°; C13-C14-O16-H30 -2°; hydrogen bond O16-H···N12 1.93 Å	6.79
5	C1-C2-N4-C5 -11°; C2-N4-C5-C6 149°; N12-C13-C14-O15 -174°; C13-C14-O16-H30 -2°; hydrogen bond O16-H···N12 1.92 Å	9.17